Electron affinities of radicals, computed (isolated molecules, 298.15 K, ±2 kJ/mol):

| radical | anion | electron affinity (kJ/mol) |
| --- | --- | --- |
| [CH2]C(=O)C1=CC(=O)OC1=O | [CH2-]C(=O)C1=CC(=O)OC1=O | 284.3 |
| [CH2]C(=O)OC=CC=C | C=CC=COC([CH2-])=O | 221.8 |
| [C]#CC(CN)CO | [C-]#CC(CN)CO | 326.0 |
| C#CC(CN)C[O] | C#CC(CN)C[O-] | 229.4 |
| ClC1CCCC[N]C1 | ClC1CCCC[N-]C1 | 118.4 |
| [O]S(=O)(=O)CC1CO1 | O=S(=O)([O-])CC1CO1 | 459.4 |
| [NH]C(=S)CF | [NH-]C(=S)CF | 300.9 |
| O=C[CH]C(=O)C(O)CCO | O=C[CH-]C(=O)C(O)CCO | 335.7 |
| O=CCC(=O)[C](O)CCO | O=CCC(=O)[C-](O)CCO | 200.7 |
| [O]C(CCO)C(=O)CC=O | O=CCC(=O)C([O-])CCO | 330.8 |
| C=C[C](C#N)COc1ccccc1 | C=C[C-](C#N)COc1ccccc1 | 203.5 |
| [C]#CCc1ccc([N+](=O)[O-])cc1 | [C-]#CCc1ccc([N+](=O)[O-])cc1 | 320.9 |